**Tautomeric equilibria, computed (isolated molecules, 298.15 K, ±0.3 kcal/mol)**

{"tautomer_a": "CC(O)C(O)=CO", "tautomer_b": "CC(=O)C(O)CO", "delta_h_a_to_b_kcal_per_mol": -10.9, "delta_g_a_to_b_kcal_per_mol": -10.8}
{"tautomer_a": "C=C(O)C(O)CO", "tautomer_b": "CC(=O)C(O)CO", "delta_h_a_to_b_kcal_per_mol": -13.3, "delta_g_a_to_b_kcal_per_mol": -14.0}
{"tautomer_a": "CC(O)=C(O)CO", "tautomer_b": "CC(=O)C(O)CO", "delta_h_a_to_b_kcal_per_mol": -10.5, "delta_g_a_to_b_kcal_per_mol": -10.4}
{"tautomer_a": "CC(O)C(=O)CO", "tautomer_b": "CC(=O)C(O)CO", "delta_h_a_to_b_kcal_per_mol": -2.3, "delta_g_a_to_b_kcal_per_mol": -2.1}